Conformers, computed (gas phase, atoms numbered as in the SMILES, hydrogens last, from a machine-learned potential, ±0.4 kJ/mol)

**C=C(CO/C=C/CC(=O)O)CC(C)=O**

{"conformer": "1", "shape": "C1-C2-C3-O4 -116°; C2-C3-O4-C5 -97°; C3-O4-C5-C6 1°; C5-C6-C7-C8 -113°; C6-C7-C8-O9 7°", "relative_energy_kj_per_mol": 0.00}
{"conformer": "2", "shape": "C1-C2-C3-O4 126°; C2-C3-O4-C5 175°; C3-O4-C5-C6 2°; C5-C6-C7-C8 -125°; C6-C7-C8-O9 -12°", "relative_energy_kj_per_mol": 4.95}
{"conformer": "3", "shape": "C1-C2-C3-O4 -137°; C2-C3-O4-C5 65°; C3-O4-C5-C6 -155°; C5-C6-C7-C8 -121°; C6-C7-C8-O9 -1°", "relative_energy_kj_per_mol": 6.54}
{"conformer": "4", "shape": "C1-C2-C3-O4 121°; C2-C3-O4-C5 179°; C3-O4-C5-C6 1°; C5-C6-C7-C8 -124°; C6-C7-C8-O9 -8°", "relative_energy_kj_per_mol": 6.66}
{"conformer": "5", "shape": "C1-C2-C3-O4 130°; C2-C3-O4-C5 179°; C3-O4-C5-C6 -1°; C5-C6-C7-C8 -127°; C6-C7-C8-O9 -13°", "relative_energy_kj_per_mol": 9.79}

**C=C(CO/C=C\CC(=O)O)Oc1ccccc1**

{"conformer": "1", "shape": "C1-C2-C3-O4 -113°; C2-C3-O4-C5 -86°; C3-O4-C5-C6 168°; C5-C6-C7-C8 -78°; C6-C7-C8-O9 -116°", "relative_energy_kj_per_mol": 0.00}
{"conformer": "2", "shape": "C1-C2-C3-O4 -7°; C2-C3-O4-C5 -78°; C3-O4-C5-C6 172°; C5-C6-C7-C8 -82°; C6-C7-C8-O9 6°", "relative_energy_kj_per_mol": 5.29}
{"conformer": "3", "shape": "C1-C2-C3-O4 109°; C2-C3-O4-C5 83°; C3-O4-C5-C6 -170°; C5-C6-C7-C8 -121°; C6-C7-C8-O9 123°", "relative_energy_kj_per_mol": 6.83}
{"conformer": "4", "shape": "C1-C2-C3-O4 -128°; C2-C3-O4-C5 -134°; C3-O4-C5-C6 164°; C5-C6-C7-C8 -131°; C6-C7-C8-O9 -11°", "relative_energy_kj_per_mol": 8.23}
{"conformer": "5", "shape": "C1-C2-C3-O4 -129°; C2-C3-O4-C5 -168°; C3-O4-C5-C6 159°; C5-C6-C7-C8 140°; C6-C7-C8-O9 7°", "relative_energy_kj_per_mol": 12.25}

**C=C(CO/C=C/CC(=O)O)P(C)C**

{"conformer": "1", "shape": "C1-C2-C3-O4 122°; C2-C3-O4-C5 174°; C3-O4-C5-C6 2°; C5-C6-C7-C8 123°; C6-C7-C8-O9 7°", "relative_energy_kj_per_mol": 0.00}
{"conformer": "2", "shape": "C1-C2-C3-O4 123°; C2-C3-O4-C5 179°; C3-O4-C5-C6 -1°; C5-C6-C7-C8 -127°; C6-C7-C8-O9 -10°", "relative_energy_kj_per_mol": 0.10}
{"conformer": "3", "shape": "C1-C2-C3-O4 8°; C2-C3-O4-C5 180°; C3-O4-C5-C6 2°; C5-C6-C7-C8 126°; C6-C7-C8-O9 10°", "relative_energy_kj_per_mol": 0.78}
{"conformer": "4", "shape": "C1-C2-C3-O4 -7°; C2-C3-O4-C5 178°; C3-O4-C5-C6 1°; C5-C6-C7-C8 125°; C6-C7-C8-O9 12°", "relative_energy_kj_per_mol": 1.00}
{"conformer": "5", "shape": "C1-C2-C3-O4 -124°; C2-C3-O4-C5 68°; C3-O4-C5-C6 -179°; C5-C6-C7-C8 -112°; C6-C7-C8-O9 -91°", "relative_energy_kj_per_mol": 5.85}

**C=C(CO/C=C/CC(=O)O)c1ccc(C)cc1**

{"conformer": "1", "shape": "C1-C2-C3-O4 -2°; C2-C3-O4-C5 179°; C3-O4-C5-C6 2°; C5-C6-C7-C8 127°; C6-C7-C8-O9 8°", "relative_energy_kj_per_mol": 0.00}
{"conformer": "2", "shape": "C1-C2-C3-O4 2°; C2-C3-O4-C5 179°; C3-O4-C5-C6 1°; C5-C6-C7-C8 126°; C6-C7-C8-O9 15°", "relative_energy_kj_per_mol": 0.50}
{"conformer": "3", "shape": "C1-C2-C3-O4 -126°; C2-C3-O4-C5 -178°; C3-O4-C5-C6 0°; C5-C6-C7-C8 116°; C6-C7-C8-O9 -120°", "relative_energy_kj_per_mol": 1.75}
{"conformer": "4", "shape": "C1-C2-C3-O4 -3°; C2-C3-O4-C5 -180°; C3-O4-C5-C6 -1°; C5-C6-C7-C8 113°; C6-C7-C8-O9 -120°", "relative_energy_kj_per_mol": 2.26}